**Calculated geometry (gas phase, Å, at the energy minimum)**

44
C16H20F3N3O2
C 5.2699 0.7687 1.1041
H -1.5775 0.5902 1.6105
H -0.6465 1.7934 0.7376
O -2.9767 -1.2003 -3.2871
H -2.8223 1.7361 -0.2577
C 1.8555 -0.1128 2.2679
C 0.6155 0.0748 -1.0158
C 2.7472 0.1351 4.6029
C -0.4547 0.0255 -2.0983
C 2.8848 -0.0331 3.2404
C -1.5643 1.0459 -1.8274
O 4.8715 -0.3334 1.7714
C -3.9092 -2.2305 -3.5156
H -3.6107 -0.4215 0.5249
H -0.8803 -0.9758 -2.1615
H -3.3990 -3.0141 -4.0686
C 1.0068 -0.1802 1.4091
C -2.1861 0.8672 -0.4410
H -4.4152 0.2442 -3.4648
H -0.4427 -1.2128 0.3287
H -2.5473 -1.2674 -0.6055
F 5.7261 0.3805 -0.0724
C -1.1160 0.8105 0.6458
H 4.1814 0.2787 6.1353
N -2.6369 1.0707 -2.8266
H -4.7582 -1.8731 -4.1087
H 6.0027 0.0079 4.4148
H -2.2488 1.1224 -3.7584
H -4.8398 -0.8360 -1.4444
N -4.1291 -0.1196 -1.4635
H -4.2897 -2.6573 -2.5823
C 4.9520 0.0161 4.1935
F 4.2846 1.6409 0.9145
C -0.0063 -0.2092 0.3559
H -1.1046 2.0393 -1.8515
H 1.8579 0.2352 5.1971
H 1.4048 -0.6488 -1.2198
C 4.2869 -0.1038 3.0041
N 3.9933 0.1634 5.1586
H 1.0864 1.0617 -0.9850
H -0.0136 0.2367 -3.0753
C -3.5900 0.0089 -2.7854
C -3.1115 -0.3412 -0.4410
F 6.2498 1.4168 1.7403

Structure: CO[C@H]1NC[C@H]2C[C@H](C#Cc3c[nH]cc3OC(F)(F)F)CC[C@H]2N1

27
C12H12BrNO
C 1.4536 1.3282 -0.1648
H -1.8185 3.3640 -0.4196
C -0.6259 -2.9811 0.6777
C 1.2794 2.4541 0.6286
C 0.6253 -0.3334 -1.8729
C 0.2294 -1.8812 0.1292
C 0.4588 0.9154 -1.0516
H -0.6520 -2.2121 2.7344
H -0.0271 -2.3912 -1.9326
H 2.3707 0.7584 -0.0929
H 0.2688 -0.1532 -2.8878
C -1.0190 -2.9932 2.0805
H -1.4992 1.3527 -1.8170
H 1.6819 -0.5914 -1.9401
O -1.9316 -2.5505 1.0656
C 0.0962 3.1873 0.5367
H 2.0513 2.7689 1.3156
C -0.7201 1.6598 -1.1314
H -1.2190 -1.2769 -1.2663
C -0.1516 -1.5167 -1.2915
H 0.1791 -1.0163 0.7874
H -0.6014 -3.9169 0.1293
H -1.2852 -3.9293 2.5518
Br 2.0921 -2.4823 0.2219
C -0.0893 4.3533 1.3510
C -0.9070 2.7887 -0.3493
N -0.2399 5.2950 2.0084

Structure: N#Cc1ccc(CC[C@H](Br)[C@H]2CO2)cc1

27
C12H12BrNO
C -1.2470 1.2151 -2.3037
H -1.1590 1.2117 -3.3805
H 2.6755 0.3891 1.4461
C 0.9898 1.5424 0.7480
H 2.4823 -3.7559 -0.0319
C 1.7809 0.2349 0.8403
O 1.0239 -3.4079 1.4783
H -3.5993 0.9338 0.1280
H 0.0527 -1.0789 0.8683
C -2.5013 1.0491 -1.7123
C 1.6533 -3.1117 0.2296
C -1.4979 1.2372 0.4670
H 2.6991 -2.2040 1.9443
H 1.6417 2.3110 0.3311
C 0.9922 -0.9349 1.3980
N -4.5974 0.7189 -3.2021
H 0.7055 1.8631 1.7495
C 1.7751 -2.2077 1.3754
H -1.5939 1.2416 1.5447
C -0.1297 1.3885 -1.5015
C -3.6617 0.8680 -2.5358
H 2.1115 -0.0561 -0.1620
Br 0.4549 -0.5792 3.2499
C -0.2380 1.4023 -0.1090
H 0.8402 1.5239 -1.9632
H 0.9727 -2.8552 -0.5735
C -2.6259 1.0610 -0.3229

Structure: N#Cc1ccc(CC[C@H](Br)[C@@H]2CO2)cc1

31
C12H17NS
H 1.0541 -0.4164 -3.2986
C 1.0483 0.2379 -2.4296
C 0.3535 -1.8161 -1.2669
H -1.4509 -1.0517 -2.1594
H 0.6340 -2.3972 -0.3847
C 1.6342 2.5541 3.8923
H 1.9252 0.8827 -2.4741
H -1.3157 -1.4006 0.8742
C -1.1519 -1.6416 -1.2899
H -1.5276 -3.6776 -0.6030
H 0.1550 0.8733 -2.4718
C -3.0132 -2.0972 -0.3164
H 1.7295 2.4785 4.9618
N 1.1021 -0.5698 -1.2345
H -2.0884 -0.0470 0.0330
S 1.5594 1.1315 2.9318
H 0.6774 -2.3812 -2.1443
C 1.4442 3.3836 1.7382
C -1.8630 -1.1091 -0.0238
C 1.2813 1.4180 0.1617
H -3.7872 -1.6319 -0.9245
C -2.0315 -2.9082 -1.1906
H 1.2768 2.0989 -0.6788
H 1.1240 -0.5759 0.8287
H -3.4788 -2.6008 0.5272
C 1.5649 3.6778 3.1241
H 1.5985 4.6772 3.5298
H 1.3722 4.1325 0.9634
C 1.1566 0.0885 -0.0282
C 1.4194 2.0381 1.4651
H -2.4024 -3.3504 -2.1125

Structure: CN(/C=C/c1cccs1)CC1CCC1

51
C16H29N3O3
H 4.1106 -3.5680 -0.4535
H -1.3056 2.7492 0.7385
H -1.5708 4.8245 -0.2549
C 4.2421 -0.9847 1.3018
C -3.0833 0.1922 -0.3760
C 1.7359 0.3857 -0.4917
H 4.1969 -0.5080 -0.7854
H -3.5544 -3.0183 -1.2356
O 1.1342 -3.6493 -0.0141
H -4.0144 0.6021 -0.7937
C -3.2007 0.1932 1.1471
H 1.5188 -4.4970 0.2177
H 1.6433 1.3763 1.3943
H 1.4085 -0.3282 1.5643
C -1.9750 1.2153 -0.6390
H 1.4150 -2.1293 1.1370
H -4.7953 -1.7739 -0.9813
H 2.5139 0.9916 -0.9567
H -2.6207 1.8260 2.4889
C 0.4644 1.1825 -0.7433
C 1.7227 -1.0032 -1.1924
C 3.4876 0.3402 1.5145
H -3.8187 -2.3593 0.3728
H 4.2055 -2.5469 -1.9662
C -3.0712 1.6754 1.5104
C 2.0184 0.4123 1.0413
H -1.6769 3.8100 -1.6964
C 2.6488 -1.9394 -0.4584
N -0.6971 0.5767 -0.3909
C -2.2632 4.2956 -0.9153
H -2.9572 5.0047 -1.3577
H 2.0322 -0.8683 -2.2301
H 3.8724 -1.7619 1.9691
H -0.7307 -0.4261 -0.2889
H 5.3015 -0.8357 1.5176
H 3.5058 0.6065 2.5732
N 2.0478 -2.7148 0.6064
O 0.4898 2.3302 -1.1683
H -2.6314 -1.0166 -1.9311
C -3.7939 -2.1109 -0.6861
O -3.0395 3.3676 -0.1785
H 0.7249 -1.4444 -1.2263
N -2.7593 -1.1137 -0.9308
H -2.3794 -0.3928 1.5649
H -4.0482 2.1570 1.5184
C 3.9851 -1.3480 -0.1307
H -4.1337 -0.2411 1.5015
C 3.9118 -2.6193 -0.9291
C -2.2537 2.3359 0.3854
H 4.0338 1.1305 0.9910
H -1.9972 1.6178 -1.6536

Structure: CN[C@H]1CC[C@H](OC)[C@H]1NC(=O)[C@H]1CCC[C@H]2C[C@]2(NO)C1

51
C16H29N3O3
H -0.4702 -4.2731 -1.7668
C -2.3738 -4.2529 -0.7788
H 2.5943 1.6947 3.9433
H -0.4629 4.3751 -2.1085
H -0.9255 1.4235 0.9315
N 0.6806 0.2813 0.2546
N -2.0530 -1.8823 -0.0144
N 2.2401 2.0810 1.8704
C 0.2458 3.5224 2.0275
H -2.0092 -1.4291 1.8091
H 0.8285 4.7105 0.2728
H -3.4084 -3.9538 -0.8761
H -0.3679 -3.2517 1.6511
H -0.8848 4.3077 0.3233
C 0.1158 3.9346 0.5429
O -0.1624 -0.8936 1.9725
O -0.5239 2.4415 -1.3520
O -2.6852 -1.8731 1.2735
C -1.3128 -2.5322 -2.6970
H -2.2739 -2.0237 -2.7828
H -1.1060 -2.9662 -3.6762
C 0.1479 1.5347 0.7488
C 0.7340 -2.1787 0.1328
H 0.8932 4.1910 2.5903
H -2.8309 -1.7490 -0.6499
H 0.2474 -1.1176 -3.2184
H 0.2667 -4.2838 0.3662
C 0.3533 2.6477 -0.2624
H 1.7272 -2.4056 0.5372
H 1.7863 -1.3629 -1.5457
C -0.2762 3.3412 -2.4097
C 0.7897 2.0887 2.0190
H 0.4671 1.5240 2.8999
H -0.7306 3.5328 2.5119
C -0.2131 -1.5069 -2.3079
C -1.4632 -3.1875 -0.2236
H 1.2847 -2.9962 -1.7794
C 2.9314 2.3424 3.1242
H -0.9501 3.0800 -3.2205
C 0.9335 -2.0330 -1.4031
H 1.3876 2.6179 -0.6252
H 4.0009 2.1996 2.9838
H -2.2255 -5.2946 -0.5322
H 2.5067 1.1625 1.5362
H 0.8815 0.2558 -0.7295
C 0.3402 -0.8887 0.8522
H 2.7749 3.3760 3.4290
H 0.7586 3.2606 -2.7584
C -1.3161 -3.6082 -1.6469
C -0.2011 -3.3218 0.5777
H -0.6916 -0.6612 -1.8159

Structure: CN[C@H]1CC[C@H](OC)[C@H]1NC(=O)[C@@H]1CCC[C@@H]2C[C@@]2(NO)C1